## Isomers of C9H9ClO (calculated, isolated molecules, 298.15 K, ±0.9 kJ/mol)

| isomer | relative enthalpy (kJ/mol) |
| --- | --- |
| CO/C=C/c1ccc(Cl)cc1 | 0 |
| CO/C=C\c1ccc(Cl)cc1 | 2 |